## Computed conformers (gas phase, atoms numbered as in the SMILES, hydrogens last, ±0.1 kcal/mol)

### C[C@]1(N(N)C(N)=O)N[C@H](NO)N[C@@H]1/C(F)=N\c1nnn[nH]1

conformer,shape,relative energy (kcal/mol)
1,C1-C2-N3-N4 -165°; C2-N3-N4-H25 -73°; C2-N3-C5-N6 -174°; N3-C5-N6-H27 -166°; N8-C9-N10-O11 51°,0.00
2,C1-C2-N3-N4 -78°; C2-N3-N4-H25 60°; C2-N3-C5-N6 -164°; N3-C5-N6-H27 -12°; N8-C9-N10-O11 -62°; hydrogen bond N8-H···O11 2.25 Å,0.54
3,C1-C2-N3-N4 -82°; C2-N3-N4-H25 -57°; C2-N3-C5-N6 -166°; N3-C5-N6-H27 -12°; N8-C9-N10-O11 162°,1.63
4,C1-C2-N3-N4 -169°; C2-N3-N4-H25 113°; C2-N3-C5-N6 177°; N3-C5-N6-H27 25°; N8-C9-N10-O11 -70°,3.83
5,C1-C2-N3-N4 -84°; C2-N3-N4-H25 -62°; C2-N3-C5-N6 -161°; N3-C5-N6-H27 -9°; N8-C9-N10-O11 77°; hydrogen bond N8-H···N18 2.20 Å,4.76

### C[C@]1(N(N)C(N)=O)N[C@@H](NO)N[C@H]1/C(F)=N/c1nnn[nH]1

conformer,shape,relative energy (kcal/mol)
1,C1-C2-N3-N4 -159°; C2-N3-N4-H25 -56°; C2-N3-C5-N6 177°; N3-C5-N6-H27 -14°; N8-C9-N10-O11 -84°; hydrogen bond N21-H···O7 1.89 Å,0.00
2,C1-C2-N3-N4 -122°; C2-N3-N4-H25 55°; C2-N3-C5-N6 170°; N3-C5-N6-H27 9°; N8-C9-N10-O11 -173°,0.06
3,C1-C2-N3-N4 -74°; C2-N3-N4-H25 52°; C2-N3-C5-N6 -163°; N3-C5-N6-H27 -163°; N8-C9-N10-O11 72°; hydrogen bond O11-H···N12 2.13 Å,1.30
4,C1-C2-N3-N4 -123°; C2-N3-N4-H25 -63°; C2-N3-C5-N6 164°; N3-C5-N6-H27 156°; N8-C9-N10-O11 64°; hydrogen bond N8-H···O11 2.22 Å,1.69

### C[C@]1(N(N)/C=N/O)CC[C@H](B(O)O)C1

conformer,shape,relative energy (kcal/mol)
1,C1-C2-N3-N4 68°; C2-N3-N4-H18 141°; C2-N3-C5-N6 148°; C5-N6-O7-H21 -180°; C9-C10-B11-O12 125°,0.00
2,C1-C2-N3-N4 -66°; C2-N3-N4-H18 107°; C2-N3-C5-N6 -147°; C5-N6-O7-H21 179°; C9-C10-B11-O12 -93°,0.14
3,C1-C2-N3-N4 -64°; C2-N3-N4-H18 -141°; C2-N3-C5-N6 -147°; C5-N6-O7-H21 -180°; C9-C10-B11-O12 -87°,2.82
4,C1-C2-N3-N4 -65°; C2-N3-N4-H18 109°; C2-N3-C5-N6 -147°; C5-N6-O7-H21 179°; C9-C10-B11-O12 -12°,3.00
5,C1-C2-N3-N4 -60°; C2-N3-N4-H18 -107°; C2-N3-C5-N6 145°; C5-N6-O7-H21 -179°; C9-C10-B11-O12 95°,3.42

### C[C@]1(N(N)/C=N/O)CC[C@@H](B(O)O)C1

conformer,shape,relative energy (kcal/mol)
1,C1-C2-N3-N4 -62°; C2-N3-N4-H18 -113°; C2-N3-C5-N6 150°; C5-N6-O7-H21 -178°; C9-C10-B11-O12 -48°,0.00
2,C1-C2-N3-N4 -66°; C2-N3-N4-H18 111°; C2-N3-C5-N6 -147°; C5-N6-O7-H21 179°; C9-C10-B11-O12 22°,0.07
3,C1-C2-N3-N4 -48°; C2-N3-N4-H18 -109°; C2-N3-C5-N6 145°; C5-N6-O7-H21 -179°; C9-C10-B11-O12 -57°,2.16
4,C1-C2-N3-N4 -64°; C2-N3-N4-H18 108°; C2-N3-C5-N6 -148°; C5-N6-O7-H21 179°; C9-C10-B11-O12 -49°,2.60
5,C1-C2-N3-N4 -74°; C2-N3-N4-H18 49°; C2-N3-C5-N6 9°; C5-N6-O7-H21 179°; C9-C10-B11-O12 30°,5.32

### C[C@]1(N(N)/C=N\O)CC[C@H](B(O)O)C1

conformer,shape,relative energy (kcal/mol)
1,C1-C2-N3-N4 66°; C2-N3-N4-H18 144°; C2-N3-C5-N6 179°; C5-N6-O7-H21 177°; C9-C10-B11-O12 -156°,0.00
2,C1-C2-N3-N4 63°; C2-N3-N4-H18 -101°; C2-N3-C5-N6 179°; C5-N6-O7-H21 176°; C9-C10-B11-O12 -47°,0.23
3,C1-C2-N3-N4 -166°; C2-N3-N4-H18 -102°; C2-N3-C5-N6 -178°; C5-N6-O7-H21 176°; C9-C10-B11-O12 -152°,1.77

### C[C@]1(N(N)C[C@H](S)OC(F)(F)F)Oc2[nH]nc([N+](=O)[O-])c2O1

conformer,shape,relative energy (kcal/mol)
1,C1-C2-N3-N4 180°; C2-N3-N4-H26 46°; C2-N3-C5-C6 159°; N3-C5-C6-S7 -63°; C5-C6-S7-H31 -52°,0.00
2,C1-C2-N3-N4 177°; C2-N3-N4-H26 -42°; C2-N3-C5-C6 -156°; N3-C5-C6-S7 -174°; C5-C6-S7-H31 72°,0.32
3,C1-C2-N3-N4 44°; C2-N3-N4-H26 93°; C2-N3-C5-C6 165°; N3-C5-C6-S7 -46°; C5-C6-S7-H31 -25°,0.80
4,C1-C2-N3-N4 43°; C2-N3-N4-H26 -147°; C2-N3-C5-C6 164°; N3-C5-C6-S7 -47°; C5-C6-S7-H31 -23°,0.80
5,C1-C2-N3-N4 66°; C2-N3-N4-H26 -80°; C2-N3-C5-C6 -89°; N3-C5-C6-S7 -170°; C5-C6-S7-H31 -47°,2.03